Geometry and vibrations of C[C@@H]1CCCC[C@H]1N(C)C, C9H19N, calculated (gas phase, Å, at the energy minimum):

29
C[C@@H]1CCCC[C@H]1N(C)C C9H19N
H -3.1872 0.5142 -0.7780
C -2.1086 0.5379 -0.9414
H 1.4056 -0.7822 3.0683
H -2.1957 -0.3976 -2.8891
H -0.1350 1.7991 2.5799
H 2.6320 -0.8781 -0.1268
N 0.9432 0.3695 1.4036
H 2.3467 -1.4756 -1.7712
H -1.6675 1.1489 1.0817
H 1.1156 2.4461 1.4978
H 0.4006 1.3501 -0.3105
C 0.6623 -0.7578 2.2717
H 0.2850 -1.6738 -0.3799
C 0.5765 -0.7059 -0.8045
H 0.1251 0.4033 -2.5849
H 0.1147 -1.3363 -2.8108
C 0.8591 1.6101 2.1473
H -1.8729 1.5208 -1.3608
C -1.3684 0.3675 0.3807
H 0.7347 -1.6920 1.7182
C 2.0781 -0.7062 -1.0463
C -1.6924 -0.5415 -1.9317
H 2.3950 0.2587 -1.4477
C -0.1816 -0.5418 -2.1229
H -0.3307 -0.7100 2.7421
H -2.0071 -1.5177 -1.5506
C 0.1503 0.3965 0.1717
H 1.5759 1.5835 2.9679
H -1.6533 -0.5898 0.8264

Vibrational wavenumbers, cm⁻¹: 62, 103, 166, 191, 215, 248, 254, 277, 288, 330, 377, 406, 432, 448, 473, 533, 564, 784, 836, 846, 886, 889, 932, 967, 985, 1010, 1060, 1070, 1080, 1093, 1113, 1116, 1127, 1168, 1174, 1194, 1231, 1249, 1284, 1295, 1316, 1324, 1340, 1364, 1374, 1380, 1388, 1396, 1408, 1416, 1444, 1472, 1487, 1489, 1491, 1494, 1496, 1503, 1506, 1510, 1514, 1526, 2946, 2954, 2988, 3001, 3011, 3016, 3021, 3027, 3029, 3064, 3065, 3071, 3072, 3074, 3080, 3096, 3113, 3123, 3134
Zero-point energy: 170.5 kcal/mol
Entropy at 298.15 K (vibrations below 60 cm^-1 counted as 60): 420.7 J/(mol K)
Rotational constants (GHz): 1.864, 1.039, 0.798